Bond strengths (computed, gas phase, 298.15 K, some bonds left out, ±0.02 eV)

**O=[N+]([O-])c1nc(S(=O)(=O)c2ccccc2C(F)(F)F)c[nH]1**

bond	radicals formed	bond dissociation enthalpy (eV)
C-H	O=[N+]([O-])c1nc(S(=O)(=O)c2ccccc2C(F)(F)F)[c][nH]1 + [H] (hydrogen atom)	5.363
C-F	O=[N+]([O-])c1nc(S(=O)(=O)c2ccccc2[C](F)F)c[nH]1 + [F] (fluorine atom)	5.102
C-H	O=[N+]([O-])c1nc(S(=O)(=O)c2[c]cccc2C(F)(F)F)c[nH]1 + [H] (hydrogen atom)	4.996
C-H	O=[N+]([O-])c1nc(S(=O)(=O)c2ccc[c]c2C(F)(F)F)c[nH]1 + [H] (hydrogen atom)	4.937
C-H	O=[N+]([O-])c1nc(S(=O)(=O)c2c[c]ccc2C(F)(F)F)c[nH]1 + [H] (hydrogen atom)	4.933
C-H	O=[N+]([O-])c1nc(S(=O)(=O)c2cc[c]cc2C(F)(F)F)c[nH]1 + [H] (hydrogen atom)	4.927
C-C	O=[N+]([O-])c1nc(S(=O)(=O)c2[c]cccc2)c[nH]1 + F[C](F)F	4.572
N-H	O=[N+]([O-])C1=NC(S(=O)(=O)c2ccccc2C(F)(F)F)=C[N]1 + [H] (hydrogen atom)	4.502
C-S	O=[N+]([O-])c1n[c]c[nH]1 + O=[S](=O)c1ccccc1C(F)(F)F	3.683
C-S	O=[N+]([O-])c1nc([S](=O)=O)c[nH]1 + FC(F)(F)c1[c]cccc1	3.446

**CC(=O)CC(C)C=O**

bond	radicals formed	bond dissociation enthalpy (eV)
C-H	[CH2]C(C=O)CC(C)=O + [H] (hydrogen atom)	4.407
C-H	[CH2]C(=O)CC(C)C=O + [H] (hydrogen atom)	4.198
C-H	CC(=O)[CH]C(C)C=O + [H] (hydrogen atom)	4.030
C-H	CC(=O)CC(C)[C]=O + [H] (hydrogen atom)	3.912
C-H	C[C](C=O)CC(C)=O + [H] (hydrogen atom)	3.762
C-C	[CH3] (methyl radical) + CC(C=O)C[C]=O	3.721
C-C	C[C]=O (acetyl radical) + [CH2]C(C)C=O	3.692
C-C	C[CH]CC(C)=O + [CH]=O (formyl radical)	3.619
C-C	CC(=O)C[CH]C=O + [CH3] (methyl radical)	3.520
C-C	[CH2]C(C)=O + C[CH]C=O	3.233

**COC(=O)C1=CC(=O)OC1=O**

bond	radicals formed	bond dissociation enthalpy (eV)
C-H	COC(=O)C1=[C]C(=O)OC1=O + [H] (hydrogen atom)	5.226
C-C	CO[C]=O + O=C1[C]=CC(=O)O1	4.687
C-H	[CH2]OC(=O)C1=CC(=O)OC1=O + [H] (hydrogen atom)	4.327
C-O	[CH3] (methyl radical) + [O]C(=O)C1=CC(=O)OC1=O	3.955
C-O	C[O] (methoxy radical) + O=[C]C1=CC(=O)OC1=O	3.911

**COc1cc(C#N)ccc1SC**

bond	radicals formed	bond dissociation enthalpy (eV)
C-C	COc1c[c]ccc1SC + [C]#N	5.857
C-H	COc1cc(C#N)[c]cc1SC + [H] (hydrogen atom)	4.992
C-H	COc1[c]c(C#N)ccc1SC + [H] (hydrogen atom)	4.963
C-H	COc1cc(C#N)c[c]c1SC + [H] (hydrogen atom)	4.884
C-O	C[O] (methoxy radical) + CSc1[c]cc(C#N)cc1	4.421
C-H	[CH2]Oc1cc(C#N)ccc1SC + [H] (hydrogen atom)	4.273
C-H	[CH2]Sc1ccc(C#N)cc1OC + [H] (hydrogen atom)	4.113
C-S	COc1[c]ccc(C#N)c1 + C[S]	3.782
C-S	COc1cc(C#N)ccc1[S] + [CH3] (methyl radical)	3.003
C-O	[CH3] (methyl radical) + CSc1ccc(C#N)cc1[O]	2.733

**CC(=O)OCCS**

bond	radicals formed	bond dissociation enthalpy (eV)
C-O	C[C]=O (acetyl radical) + [O]CCS	4.331
C-H	[CH2]C(=O)OCCS + [H] (hydrogen atom)	4.272
C-H	CC(=O)O[CH]CS + [H] (hydrogen atom)	4.209
C-C	[CH3] (methyl radical) + O=[C]OCCS	4.105
C-H	CC(=O)OC[CH]S + [H] (hydrogen atom)	4.029
C-O	CC([O])=O + [CH2]CS	3.828
S-H	CC(=O)OCC[S] + [H] (hydrogen atom)	3.789
C-C	[CH2]OC(C)=O + [CH2]S	3.619
C-S	[CH2]COC(C)=O + [SH] (sulfanyl radical)	3.284

**OCCC(F)Cl**

bond	radicals formed	bond dissociation enthalpy (eV)
C-F	OCC[CH]Cl + [F] (fluorine atom)	4.883
O-H	[O]CCC(F)Cl + [H] (hydrogen atom)	4.585
C-H	OC[CH]C(F)Cl + [H] (hydrogen atom)	4.380
C-H	OCC[C](F)Cl + [H] (hydrogen atom)	4.290
C-H	O[CH]CC(F)Cl + [H] (hydrogen atom)	4.127
C-O	[OH] (hydroxyl radical) + [CH2]CC(F)Cl	4.112
C-C	[CH2]CO + F[CH]Cl	4.037
C-C	[CH2]O + [CH2]C(F)Cl	3.825
C-Cl	OCC[CH]F + [Cl] (chlorine atom)	3.745

**CCC1CCCC(C2CC2)N1**

bond	radicals formed	bond dissociation enthalpy (eV)
C-H	CCC1CCCC(C2[CH]C2)N1 + [H] (hydrogen atom)	4.720
C-H	CCC1CCCC([C]2CC2)N1 + [H] (hydrogen atom)	4.667
C-H	CCC1CC[CH]C(C2CC2)N1 + [H] (hydrogen atom)	4.368
C-H	[CH2]CC1CCCC(C2CC2)N1 + [H] (hydrogen atom)	4.364
C-H	CCC1[CH]CCC(C2CC2)N1 + [H] (hydrogen atom)	4.359
C-H	C[CH]C1CCCC(C2CC2)N1 + [H] (hydrogen atom)	4.294
C-H	CCC1C[CH]CC(C2CC2)N1 + [H] (hydrogen atom)	4.290
N-H	CCC1CCCC(C2CC2)[N]1 + [H] (hydrogen atom)	4.122
C-C	CCC1CCC[CH]N1 + [CH]1CC1	4.039
C-H	CC[C]1CCCC(C2CC2)N1 + [H] (hydrogen atom)	3.958
C-H	CCC1CCC[C](C2CC2)N1 + [H] (hydrogen atom)	3.937
C-C	[CH3] (methyl radical) + [CH2]C1CCCC(C2CC2)N1	3.895
C-C	[CH2]C (ethyl radical) + [CH]1CCCC(C2CC2)N1	3.576

**C#Cc1cnon1**

bond	radicals formed	bond dissociation enthalpy (eV)
C-C	[C]#C + [c]1cnon1	6.234
C-H	[C]#Cc1cnon1 + [H] (hydrogen atom)	5.839
C-H	C#Cc1[c]non1 + [H] (hydrogen atom)	5.224